Distorted molecules, calculated positions (Å) and forces (eV/Å, ±0.009). Atoms in the order of the SMILES, hydrogens last

CO/C(CSC)=N/Cc1ccccc1

Energy above the relaxed shape: 0.164 eV

29
positions, forces
C 0.215 1.160 -3.216 1.267 1.319 -1.567
O 1.136 0.881 -2.164 0.039 0.082 -0.106
C 0.656 0.116 -1.160 0.003 -0.015 0.019
C 1.723 -0.116 -0.127 0.010 -0.002 -0.029
S 2.527 -1.730 -0.300 -0.002 0.009 -0.005
C 3.227 -1.545 -1.949 0.013 0.038 -0.008
N -0.538 -0.306 -1.182 -0.038 -0.008 0.001
C -0.989 -1.120 -0.057 0.006 -0.016 -0.004
C -1.369 -0.290 1.146 -0.010 -0.010 0.023
C -1.043 -0.719 2.431 0.004 0.028 -0.017
C -1.407 0.033 3.545 0.012 -0.033 0.009
C -2.104 1.223 3.383 -0.007 0.014 0.033
C -2.433 1.658 2.103 -0.011 0.031 -0.011
C -2.068 0.908 0.992 -0.001 0.002 -0.001
H 0.822 1.818 -4.005 -1.392 -1.500 1.795
H -0.644 1.707 -2.833 0.056 0.063 -0.058
H -0.138 0.235 -3.669 0.065 0.048 -0.064
H 1.289 -0.107 0.871 -0.002 0.003 0.010
H 2.469 0.672 -0.196 -0.004 -0.005 0.003
H 3.785 -2.456 -2.153 0.004 -0.011 0.009
H 3.903 -0.692 -1.986 -0.018 -0.024 0.003
H 2.446 -1.427 -2.695 0.002 -0.007 0.002
H -1.865 -1.674 -0.397 0.007 0.005 -0.005
H -0.239 -1.861 0.233 -0.008 0.016 -0.004
H -0.494 -1.643 2.560 -0.002 -0.004 0.000
H -1.141 -0.311 4.535 -0.005 0.006 -0.011
H -2.385 1.811 4.246 0.004 -0.008 -0.011
H -2.975 2.585 1.971 0.009 -0.020 -0.001
H -2.316 1.251 -0.003 0.001 -0.003 -0.003

C=CC/C=C/[C@@H](C=O)OC

Energy above the relaxed shape: 7.879 eV

22
positions, forces
C -1.098 -2.697 -3.066 3.200 0.949 3.880
C -0.630 -2.519 -1.704 -2.041 1.189 -5.966
C 0.510 -1.705 -1.372 1.992 -4.319 5.677
C 0.332 -0.489 -0.496 -5.942 -3.813 -28.356
C 0.498 -0.348 0.578 5.209 3.563 28.775
C 0.296 0.856 1.459 -1.205 3.907 0.611
C 1.661 1.594 1.808 0.250 -1.831 7.741
O 2.227 1.617 3.028 -3.114 -0.523 -6.311
O -0.515 1.983 0.687 4.095 -10.278 -4.639
C -1.032 2.875 1.370 -5.240 6.011 2.770
H -1.860 -3.394 -3.049 -1.795 -1.033 -0.874
H -0.565 -2.403 -4.002 -0.454 -0.288 1.143
H -1.335 -2.732 -0.975 -0.993 -0.878 1.409
H 1.114 -1.722 -2.184 2.061 1.146 -2.375
H 1.151 -2.661 -0.606 -1.275 2.712 -1.776
H -0.287 0.132 -1.260 1.140 0.303 2.017
H 1.000 -1.016 1.432 -0.716 0.259 -2.561
H -0.241 0.756 2.492 0.759 -0.435 -1.967
H 2.029 2.231 1.103 1.200 1.589 -2.248
H -0.272 3.338 1.810 3.261 4.086 1.608
H -1.526 2.707 2.315 -1.580 -1.457 0.253
H -1.709 3.549 0.714 1.187 -0.860 1.190

O=C(O)CCOC(=O)/C=C/[SiH3]

Energy above the relaxed shape: 1.043 eV

21
positions, forces
O -3.881 -2.197 -0.549 0.060 -0.002 0.015
C -2.813 -2.605 -0.170 -0.085 -0.024 0.001
O -2.648 -3.830 0.365 0.006 0.017 -0.011
C -1.520 -1.847 -0.233 0.003 0.037 0.001
C -1.741 -0.442 -0.757 -0.013 -0.031 0.015
O -0.482 0.217 -0.965 0.150 0.096 0.068
C 0.106 0.701 0.143 -0.042 0.013 0.310
O -0.357 0.597 1.252 0.096 0.048 -0.040
C 1.388 1.370 -0.194 -2.262 -1.825 -4.610
C 2.225 1.928 0.560 -0.833 0.632 8.699
Si 3.767 2.756 0.412 1.825 0.862 -0.957
H -3.519 -4.247 0.362 0.007 0.007 -0.001
H -0.836 -2.394 -0.882 0.011 -0.009 -0.005
H -1.077 -1.825 0.761 -0.002 -0.007 -0.004
H -2.346 0.139 -0.067 -0.003 0.005 0.002
H -2.218 -0.458 -1.731 0.009 0.004 0.006
H 1.660 1.388 -1.242 -0.481 -0.321 -0.444
H 1.770 1.829 1.778 1.470 0.426 -3.078
H 4.865 2.047 1.097 -0.123 -0.047 0.058
H 3.998 2.744 -1.045 0.329 0.168 -0.090
H 3.730 4.146 0.901 -0.125 -0.048 0.066

Cc1ccc(COC(=N)CS)cc1

Energy above the relaxed shape: 8.125 eV

26
positions, forces
C -0.127 1.914 3.599 4.649 2.786 -3.027
C -0.092 1.716 2.214 1.436 -5.345 -5.187
C 1.038 0.752 1.708 -3.434 1.106 -5.588
C 1.121 0.298 0.224 -2.543 3.041 0.530
C 0.020 0.960 -0.749 1.077 -0.211 7.673
C -0.025 0.700 -2.154 5.459 -7.856 7.645
O 0.349 -0.763 -2.399 0.508 3.956 0.199
C -0.308 -1.708 -1.787 -2.315 -5.970 -2.575
N -1.570 -1.964 -1.356 4.117 3.550 -0.284
C 0.589 -3.014 -2.265 -3.133 3.465 9.212
S 1.683 -3.257 -0.813 3.353 0.581 -2.844
C -1.056 1.704 -0.041 2.881 -2.420 -2.277
C -1.168 1.980 1.322 2.380 0.696 -0.224
H 0.386 2.821 3.686 1.137 1.452 1.167
H -0.959 2.048 3.979 -8.465 1.689 2.908
H 0.229 1.225 4.188 2.910 -3.891 2.607
H 1.764 0.240 2.251 0.867 -0.187 1.668
H 1.907 -0.441 -0.223 -1.571 1.517 1.216
H 0.517 1.257 -2.657 6.089 4.459 -4.762
H -0.836 0.789 -2.497 -11.944 1.178 -4.531
H -1.875 -0.966 -1.168 -0.524 -1.230 -0.014
H 0.963 -3.028 -3.131 3.957 1.248 -6.378
H 0.025 -3.829 -2.304 -3.015 -3.338 0.421
H 0.839 -3.530 0.056 -2.578 -0.660 1.882
H -1.814 1.942 -0.746 -0.938 0.669 -0.093
H -1.934 2.704 1.549 -0.359 -0.287 0.658

CC[C@@H](CN)P(C)C

Energy above the relaxed shape: 0.941 eV

24
positions, forces
C 1.464 -1.812 1.035 -0.569 -7.215 0.374
C 0.287 -1.472 0.240 -0.764 1.648 -0.657
C 0.244 0.057 0.196 -0.622 0.453 -0.472
C 1.552 0.669 -0.337 -0.022 0.021 -0.041
N 1.985 0.224 -1.657 -0.004 0.007 0.020
P -1.187 0.641 -0.834 0.040 0.106 0.002
C -1.310 2.376 -0.238 -0.035 -0.001 -0.037
C -2.590 -0.064 0.121 -0.006 0.018 -0.002
H 1.385 -3.113 1.129 0.301 3.130 -0.160
H 2.415 -1.790 0.601 1.304 0.855 -0.676
H 1.450 -1.619 2.062 0.003 1.118 1.370
H -0.646 -1.839 0.671 0.216 -0.075 0.146
H 0.324 -1.865 -0.779 0.165 -0.053 0.103
H 0.092 0.430 1.216 -0.005 -0.024 0.013
H 2.358 0.458 0.366 0.011 0.034 -0.009
H 1.457 1.755 -0.365 -0.018 -0.003 0.003
H 2.203 -0.764 -1.641 0.005 -0.003 -0.014
H 1.236 0.341 -2.328 0.001 -0.008 0.006
H -1.306 2.434 0.852 0.002 -0.005 0.014
H -0.488 2.972 -0.629 0.007 0.003 0.000
H -2.237 2.809 -0.611 -0.012 0.025 0.003
H -2.696 -1.127 -0.081 -0.011 -0.017 -0.001
H -2.468 0.088 1.195 -0.001 0.003 0.015
H -3.508 0.428 -0.200 0.013 -0.014 0.002

CCC/C(Cc1ccccc1)=N\C

Energy above the relaxed shape: 1.728 eV

30
positions, forces
C 2.432 1.150 -1.319 3.655 2.206 -2.204
C 1.623 0.680 -0.288 -5.663 -1.450 3.511
C 0.266 1.616 -0.122 1.654 -0.578 -0.998
C -0.647 1.219 0.978 0.363 -0.865 2.582
C -1.846 0.487 0.506 -3.116 0.649 -0.139
C -1.548 -0.842 -0.144 0.409 0.548 -0.242
C -1.058 -1.867 0.688 -0.479 -1.236 -4.073
C -0.697 -3.099 0.128 -1.316 3.579 -1.847
C -0.788 -3.227 -1.247 1.811 -3.607 -0.987
C -1.209 -2.249 -2.066 -1.654 3.043 -1.584
C -1.628 -0.999 -1.537 1.094 -2.142 2.008
N -0.458 1.282 2.292 -0.316 0.556 -2.851
C 0.717 2.027 2.716 -0.111 -1.985 3.475
H 1.948 1.262 -2.255 -0.726 -0.325 -1.003
H 3.323 0.532 -1.476 -0.110 0.063 -0.038
H 2.802 2.182 -1.142 -0.018 -0.484 0.220
H 1.171 -0.356 -0.507 1.008 1.281 0.565
H 2.041 0.729 0.732 0.235 -0.486 -0.596
H 0.592 2.625 0.001 0.470 0.835 0.223
H -0.254 1.632 -1.092 0.007 -0.306 0.341
H -2.543 0.293 1.373 0.801 0.333 -0.718
H -2.459 1.189 -0.219 1.225 -1.363 1.154
H -1.042 -1.780 1.683 0.168 0.748 3.655
H -0.318 -3.854 0.662 1.206 -2.625 2.135
H -0.386 -4.181 -1.762 -0.859 1.473 1.094
H -1.326 -2.316 -3.155 0.421 -0.550 0.515
H -1.934 -0.194 -2.131 -0.488 0.902 -0.886
H 1.189 2.532 1.924 0.979 0.720 -0.618
H 0.427 2.700 3.579 0.176 -0.373 -1.234
H 1.398 1.255 3.291 -0.826 1.443 -1.459

CN(C)CO/C=C\S(C)(=O)=O

Energy above the relaxed shape: 1.977 eV

24
positions, forces
C -0.915 0.517 -2.264 -5.326 -2.858 2.600
N 0.077 -0.467 -2.222 1.924 -2.433 0.772
C -0.461 -1.834 -1.791 1.207 2.682 1.424
C 1.284 -0.084 -1.465 -5.461 4.047 -1.430
O 1.002 0.180 -0.111 0.834 -4.387 0.568
C 0.715 1.340 0.291 -2.426 4.125 2.906
C -0.048 1.607 1.452 2.312 1.200 -2.687
S -0.756 0.339 2.336 3.447 4.898 4.695
C 0.584 -0.608 2.927 2.145 1.812 2.320
O -1.372 1.012 3.438 -0.118 -0.306 0.612
O -1.511 -0.406 1.512 -4.249 -4.894 -4.713
H -1.566 0.596 -1.234 1.809 0.299 -1.776
H -1.775 0.148 -2.906 1.221 0.549 0.143
H -0.582 1.415 -2.587 1.026 2.881 -0.900
H -0.828 -1.754 -0.736 -0.094 -0.209 -0.877
H -1.186 -2.159 -2.477 -1.121 -0.201 -0.733
H 0.352 -2.519 -1.817 0.711 -0.562 -0.015
H 1.972 -0.765 -1.607 3.486 -3.574 0.018
H 1.581 0.876 -1.867 0.422 0.182 -0.428
H 1.074 2.141 -0.352 -0.063 0.335 0.219
H -0.230 2.650 1.830 0.345 -1.376 -0.627
H 0.192 -1.371 3.566 -0.343 -0.671 0.162
H 1.288 0.054 3.643 -1.743 -1.230 -1.731
H 1.201 -0.986 2.138 0.057 -0.309 -0.520